# Bond lengths and angles (calculated, gas phase, atoms numbered as in the SMILES, hydrogens last)

## CC(=O)C[C@@H](Cl)CC#N

| bond | length (Å) |
| --- | --- |
| C1-C2 | 1.503 |
| C2=O3 | 1.213 |
| C2-C4 | 1.516 |
| C4-C5 | 1.516 |
| C5-Cl6 | 1.791 |
| C5-C7 | 1.527 |
| C7-C8 | 1.463 |
| C8#N9 | 1.156 |
| C1-H10 | 1.090 |
| C1-H11 | 1.085 |
| C1-H12 | 1.090 |
| C4-H13 | 1.092 |
| C4-H14 | 1.092 |
| C5-H15 | 1.086 |
| C7-H16 | 1.089 |
| C7-H17 | 1.088 |

| angle | value (degrees) |
| --- | --- |
| C1-C2-O3 | 122.4 |
| C1-C2-C4 | 116.0 |
| O3-C2-C4 | 121.6 |
| C2-C4-C5 | 113.0 |
| C4-C5-Cl6 | 108.7 |
| C4-C5-C7 | 113.9 |
| Cl6-C5-C7 | 109.4 |
| C5-C7-C8 | 112.2 |
| C7-C8-N9 | 177.5 |

## COC(=O)[C@@H](O)/C=C/c1ccc(N)cc1

| bond | length (Å) |
| --- | --- |
| C1-O2 | 1.435 |
| O2-C3 | 1.331 |
| C3=O4 | 1.206 |
| C3-C5 | 1.520 |
| C5-O6 | 1.400 |
| C5-C7 | 1.507 |
| C7=C8 | 1.336 |
| C8-C9 | 1.464 |
| C9:C10 | 1.397 |
| C10:C11 | 1.388 |
| C11:C12 | 1.394 |
| C12-N13 | 1.396 |
| C12:C14 | 1.399 |
| C14:C15 | 1.384 |
| C15:C9 | 1.400 |
| C1-H16 | 1.086 |
| C1-H17 | 1.083 |
| C1-H18 | 1.086 |
| C5-H19 | 1.095 |
| O6-H20 | 0.966 |
| C7-H21 | 1.083 |
| C8-H22 | 1.084 |
| C10-H23 | 1.082 |
| C11-H24 | 1.082 |
| N13-H25 | 1.006 |
| N13-H26 | 1.006 |
| C14-H27 | 1.083 |
| C15-H28 | 1.081 |

| angle | value (degrees) |
| --- | --- |
| C1-O2-C3 | 114.6 |
| O2-C3-O4 | 124.6 |
| O2-C3-C5 | 112.4 |
| O4-C3-C5 | 122.9 |
| C3-C5-O6 | 109.0 |
| C3-C5-C7 | 109.4 |
| O6-C5-C7 | 113.2 |
| C5-C7-C8 | 122.8 |
| C7-C8-C9 | 126.5 |
| C8-C9-C10 | 119.1 |
| C8-C9-C15 | 123.5 |
| C10-C9-C15 | 117.4 |
| C9-C10-C11 | 121.7 |
| C10-C11-C12 | 120.3 |

## COC(=O)[C@@H](O)/C=C\c1ccc(N)cc1

| bond | length (Å) |
| --- | --- |
| C1-O2 | 1.435 |
| O2-C3 | 1.331 |
| C3=O4 | 1.207 |
| C3-C5 | 1.519 |
| C5-O6 | 1.409 |
| C5-C7 | 1.502 |
| C7=C8 | 1.339 |
| C8-C9 | 1.469 |
| C9:C10 | 1.398 |
| C10:C11 | 1.388 |
| C11:C12 | 1.395 |
| C12-N13 | 1.395 |
| C12:C14 | 1.397 |
| C14:C15 | 1.385 |
| C15:C9 | 1.400 |
| C1-H16 | 1.083 |
| C1-H17 | 1.086 |
| C1-H18 | 1.087 |
| C5-H19 | 1.092 |
| O6-H20 | 0.966 |
| C7-H21 | 1.084 |
| C8-H22 | 1.085 |
| C10-H23 | 1.080 |
| C11-H24 | 1.083 |
| N13-H25 | 1.006 |
| N13-H26 | 1.006 |
| C14-H27 | 1.082 |
| C15-H28 | 1.082 |

| angle | value (degrees) |
| --- | --- |
| C1-O2-C3 | 114.7 |
| O2-C3-O4 | 124.2 |
| O2-C3-C5 | 112.9 |
| O4-C3-C5 | 122.8 |
| C3-C5-O6 | 108.5 |
| C3-C5-C7 | 110.9 |
| O6-C5-C7 | 109.6 |
| C5-C7-C8 | 127.2 |
| C7-C8-C9 | 128.4 |
| C8-C9-C10 | 123.7 |
| C8-C9-C15 | 118.8 |
| C10-C9-C15 | 117.5 |
| C9-C10-C11 | 121.2 |
| C10-C11-C12 | 120.7 |

## OC[C@@H](S)CC(F)F

| bond | length (Å) |
| --- | --- |
| O1-C2 | 1.405 |
| C2-C3 | 1.523 |
| C3-S4 | 1.823 |
| C3-C5 | 1.521 |
| C5-C6 | 1.504 |
| C6-F7 | 1.359 |
| C6-F8 | 1.362 |
| O1-H9 | 0.963 |
| C2-H10 | 1.097 |
| C2-H11 | 1.090 |
| C3-H12 | 1.091 |
| S4-H13 | 1.341 |
| C5-H14 | 1.092 |
| C5-H15 | 1.091 |
| C6-H16 | 1.088 |

| angle | value (degrees) |
| --- | --- |
| O1-C2-C3 | 113.0 |
| C2-C3-S4 | 110.6 |
| C2-C3-C5 | 110.9 |
| S4-C3-C5 | 112.7 |
| C3-C5-C6 | 113.4 |
| C5-C6-F7 | 109.5 |
| C5-C6-F8 | 109.7 |
| F7-C6-F8 | 107.0 |